## Isomers (computed, isolated molecules, 298.15 K, ±0.01 eV)

### C10H10FNO

isomer,ΔH relative to the lowest isomer listed (eV)
C=C/C(Cc1ccc(F)cc1)=N/O,0.000
C=C/C(Cc1ccc(F)cc1)=N\O,0.030

### C9H15NO2

isomer,ΔH relative to the lowest isomer listed (eV)
CC(=O)N[C@H]1C[C@@H](C)CCC1=O,0.000
CC(=O)N[C@H]1C[C@H](C)CCC1=O,0.070